## Calculated effects of one substituent (gas phase, 298.15 K, ±1.9 kJ/mol)

### Bond dissociation enthalpy

| substituent | molecule | product | bond dissociation enthalpy (kJ/mol) |
| --- | --- | --- | --- |
| vinyl | C=CCOCC(C)(C)C | C=C[CH]OCC(C)(C)C + [H] | 337 |
| 4-cyanophenyl | CC(C)(C)COCc1ccc(C#N)cc1 | CC(C)(C)CO[CH]c1ccc(C#N)cc1 + [H] | 340 |
| 4-(trifluoromethyl)phenyl | CC(C)(C)COCc1ccc(C(F)(F)F)cc1 | CC(C)(C)CO[CH]c1ccc(C(F)(F)F)cc1 + [H] | 345 |
| formyl | CC(C)(C)COCC=O | CC(C)(C)CO[CH]C=O + [H] | 346 |
| acetyl | CC(=O)COCC(C)(C)C | CC(=O)[CH]OCC(C)(C)C + [H] | 351 |
| methoxycarbonyl | COC(=O)COCC(C)(C)C | COC(=O)[CH]OCC(C)(C)C + [H] | 367 |
| acetamido | CC(=O)NCOCC(C)(C)C | CC(=O)N[CH]OCC(C)(C)C + [H] | 396 |
| amino | CC(C)(C)COCN | CC(C)(C)CO[CH]N + [H] | 397 |
| ethyl | CCCOCC(C)(C)C | CC[CH]OCC(C)(C)C + [H] | 399 |
| aminomethyl | CC(C)(C)COCCN | CC(C)(C)CO[CH]CN + [H] | 399 |
| isopropyl | CC(C)COCC(C)(C)C | CC(C)[CH]OCC(C)(C)C + [H] | 400 |
| bromo | CC(C)(C)COCBr | CC(C)(C)CO[CH]Br + [H] | 405 |

| substituent | molecule | product | bond dissociation enthalpy (kJ/mol) |
| --- | --- | --- | --- |
| phenyl | C=CCNCc1ccccc1 | C=CC[NH] + [CH2]c1ccccc1 | 298 |
| ethynyl | C#CCNCC=C | C#C[CH2] + C=CC[NH] | 299 |
| formyl | C=CCNCC=O | C=CC[NH] + [CH2]C=O | 320 |
| amino | C=CCNCN | C=CC[NH] + [CH2]N | 327 |
| H | C=CCNC | C=CC[NH] + [CH3] | 343 |
| methyl | C=CCNCC | C=CC[NH] + [CH2]C | 347 |
| aminomethyl | C=CCNCCN | C=CC[NH] + [CH2]CN | 351 |
| benzyl | C=CCNCCc1ccccc1 | C=CC[NH] + [CH2]Cc1ccccc1 | 353 |
| trifluoromethyl | C=CCNCC(F)(F)F | C=CC[NH] + [CH2]C(F)(F)F | 357 |
| methylsulfonyl | C=CCNCS(C)(=O)=O | C=CC[NH] + [CH2]S(C)(=O)=O | 364 |
| chloro | C=CCNCCl | C=CC[NH] + [CH2]Cl | 365 |
| bromo | C=CCNCBr | C=CC[NH] + [CH2]Br | 372 |

### Proton affinity

| substituent | molecule | product | proton affinity (kJ/mol) |
| --- | --- | --- | --- |
| formyl | Nc1cccnc1C=O | Nc1ccc[nH+]c1C=O | 921 |
| hydroxy | Nc1cccnc1O | Nc1ccc[nH+]c1O | 924 |
| chloro | Nc1cccnc1Cl | Nc1ccc[nH+]c1Cl | 925 |
| methylsulfonyl | CS(=O)(=O)c1ncccc1N | CS(=O)(=O)c1[nH+]cccc1N | 929 |
| acetyl | CC(=O)c1ncccc1N | CC(=O)c1[nH+]cccc1N | 933 |
| methylthio | CSc1ncccc1N | CSc1[nH+]cccc1N | 952 |
| H | Nc1cccnc1 | Nc1ccc[nH+]c1 | 955 |
| methoxycarbonyl | COC(=O)c1ncccc1N | COC(=O)c1[nH+]cccc1N | 965 |
| vinyl | C=Cc1ncccc1N | C=Cc1[nH+]cccc1N | 967 |
| hydroxymethyl | Nc1cccnc1CO | Nc1ccc[nH+]c1CO | 968 |
| phenyl | Nc1cccnc1-c1ccccc1 | Nc1ccc[nH+]c1-c1ccccc1 | 979 |
| benzyl | Nc1cccnc1Cc1ccccc1 | Nc1ccc[nH+]c1Cc1ccccc1 | 984 |